Distorted molecules, computed positions (Å), relaxed positions (Å), forces (kcal/mol/Å, ±0.2) and work on the way back, half of force times distance (kcal/mol). Atoms in the order of the SMILES, hydrogens last

CCCN(C)/C=C\C=O:

{"atoms": ["C", "C", "C", "N", "C", "C", "C", "C", "O", "H", "H", "H", "H", "H", "H", "H", "H", "H", "H", "H", "H", "H"],
 "positions": [[-1.532, -1.43, 0.986], [-0.115, -1.946, 0.855], [0.605, -1.502, -0.391], [0.701, -0.056, -0.499], [1.581, 0.633, 0.432], [-0.096, 0.585, -1.362], [-0.445, 1.97, -1.412], [-0.422, 2.849, -0.325], [-0.356, 2.588, 0.874], [-1.987, -1.816, 1.859], [-2.146, -1.734, 0.127], [-1.497, -0.332, 1.017], [0.491, -1.609, 1.765], [-0.091, -3.074, 0.926], [0.119, -1.861, -1.271], [1.648, -1.866, -0.443], [1.054, 0.918, 1.347], [1.899, 1.564, -0.03], [2.439, -0.002, 0.611], [-0.418, -0.047, -2.176], [-0.846, 2.291, -2.294], [-0.64, 3.915, -0.628]],
 "relaxed_positions": [[-1.508, -1.421, 0.973], [-0.086, -1.954, 0.882], [0.627, -1.493, -0.385], [0.691, -0.047, -0.486], [1.577, 0.639, 0.431], [-0.081, 0.601, -1.372], [-0.415, 1.93, -1.412], [-0.456, 2.857, -0.308], [-0.361, 2.579, 0.882], [-2.005, -1.79, 1.87], [-2.098, -1.734, 0.11], [-1.516, -0.332, 1.01], [0.489, -1.633, 1.753], [-0.084, -3.046, 0.89], [0.097, -1.866, -1.262], [1.644, -1.891, -0.409], [1.087, 0.917, 1.362], [1.927, 1.553, -0.043], [2.424, -0.018, 0.628], [-0.438, -0.036, -2.174], [-0.848, 2.284, -2.337], [-0.664, 3.901, -0.603]],
 "forces": [[10.0, 14.8, -29.7], [22.5, -25.4, 41.7], [30.0, 6.4, 0.0], [-7.7, 8.2, 1.3], [-13.3, 5.5, -2.7], [-4.1, 50.3, -1.4], [41.8, -94.4, 31.4], [-19.2, 41.0, 15.8], [6.0, -3.9, -0.1], [-10.9, -5.3, 21.8], [3.7, 2.7, 3.6], [-6.5, -6.1, 2.1], [-17.3, -7.8, -26.1], [-0.5, 25.2, -6.4], [-11.7, -5.8, -14.0], [-10.5, -4.3, 7.1], [5.1, -3.8, -0.8], [1.8, -0.4, -1.8], [2.4, -3.0, 3.5], [-6.6, -2.2, -2.4], [-21.2, 19.7, -48.4], [6.2, -11.4, 5.3]],
 "work": [[0.4], [1.0], [0.4], [0.1], [0.0], [0.4], [2.5], [0.6], [0.0], [0.1], [0.1], [0.1], [0.3], [0.5], [0.1], [0.2], [0.1], [0.0], [0.0], [0.1], [1.0], [0.1]]}

Sum of the work: 7.9 kcal/mol. Energy above the relaxed shape: 8.0 kcal/mol

CC(=O)CC(=S)CC=O:

{"atoms": ["C", "C", "O", "C", "C", "S", "C", "C", "O", "H", "H", "H", "H", "H", "H", "H", "H"],
 "positions": [[0.487, -1.308, 1.982], [-0.311, -1.032, 0.686], [-0.352, -1.817, -0.028], [-0.545, 0.533, 0.432], [-1.047, 0.832, -0.593], [-2.468, 1.815, -0.695], [-0.324, 0.486, -1.747], [1.059, 0.684, -1.651], [1.842, 0.619, -0.856], [1.411, -0.942, 1.781], [0.186, -0.844, 2.932], [0.604, -2.369, 2.159], [-1.429, 0.646, 1.334], [-0.058, 1.151, 1.147], [-0.421, -0.461, -2.086], [-0.704, 1.183, -2.709], [1.84, 0.392, -2.621]],
 "relaxed_positions": [[0.531, -1.303, 2.068], [-0.231, -0.943, 0.824], [-0.495, -1.759, -0.034], [-0.655, 0.51, 0.72], [-1.093, 0.966, -0.643], [-2.403, 1.903, -0.835], [-0.282, 0.536, -1.835], [1.218, 0.598, -1.715], [1.842, 0.814, -0.704], [1.524, -0.856, 2.003], [0.043, -0.89, 2.951], [0.618, -2.381, 2.152], [-1.459, 0.686, 1.437], [0.195, 1.123, 1.028], [-0.512, -0.517, -2.034], [-0.586, 1.1, -2.716], [1.746, 0.409, -2.665]],
 "forces": [[-64.1, -8.8, 39.7], [96.1, 301.1, 292.3], [-51.9, -296.9, -300.8], [74.5, -164.9, 483.2], [-252.9, 182.7, -338.7], [35.1, -27.3, -7.3], [-57.9, 114.1, -117.2], [46.8, -53.6, -234.3], [119.8, 19.2, 235.3], [66.9, 28.1, -17.4], [-7.0, 1.1, -10.6], [-7.1, -5.4, -4.6], [25.3, -8.4, -39.5], [42.0, 12.3, -4.2], [-11.9, -76.7, -21.7], [20.6, -43.9, 55.1], [-74.2, 27.3, -9.2]],
 "work": [[0.3], [37.4], [-4.0], [67.4], [26.5], [0.5], [6.8], [13.5], [19.8], [3.1], [0.4], [0.0], [-2.6], [5.4], [2.1], [2.8], [3.9]]}

Sum of the work: 183.2 kcal/mol. Energy above the relaxed shape: 181.4 kcal/mol

C=CCN/C=C/C:

{"atoms": ["C", "C", "C", "N", "C", "C", "C", "H", "H", "H", "H", "H", "H", "H", "H", "H", "H", "H"],
 "positions": [[-1.994, -2.397, -1.562], [-1.816, -1.781, -0.4], [-0.896, -0.582, -0.33], [0.093, -0.766, 0.682], [1.018, 0.215, 0.829], [0.857, 1.5, 0.458], [1.945, 2.524, 0.762], [-1.599, -2.127, -2.521], [-2.606, -3.282, -1.637], [-2.25, -2.157, 0.492], [-0.588, -0.309, -1.365], [-1.596, 0.223, 0.05], [0.545, -1.643, 0.495], [1.904, -0.146, 1.495], [0.059, 1.873, -0.22], [1.492, 3.405, 1.469], [2.725, 2.155, 1.413], [2.273, 3.016, -0.12]],
 "relaxed_positions": [[-2.001, -2.417, -1.58], [-1.798, -1.763, -0.438], [-0.939, -0.545, -0.322], [0.13, -0.776, 0.628], [1.053, 0.245, 0.839], [0.944, 1.519, 0.44], [1.946, 2.567, 0.812], [-1.543, -2.085, -2.502], [-2.633, -3.291, -1.624], [-2.259, -2.112, 0.479], [-0.558, -0.256, -1.31], [-1.537, 0.291, 0.05], [0.561, -1.681, 0.518], [1.907, -0.06, 1.432], [0.095, 1.831, -0.154], [1.504, 3.336, 1.449], [2.785, 2.13, 1.354], [2.343, 3.073, -0.069]],
 "forces": [[-18.2, -24.0, -2.0], [34.4, 11.4, -29.6], [-69.8, 20.2, 10.1], [-7.0, -36.5, -22.2], [41.3, 23.3, 38.8], [27.8, 14.6, -9.4], [-59.0, 36.5, 61.8], [11.7, 13.5, -1.3], [-6.1, -2.5, 5.1], [-7.1, -3.4, 15.6], [7.3, -1.9, 16.9], [21.4, -6.3, -13.1], [4.8, -10.6, 7.5], [-34.2, 24.5, -31.1], [10.4, -15.1, 17.5], [17.8, -41.5, -39.9], [9.5, -9.0, -9.0], [15.0, 6.9, -15.5]],
 "work": [[0.3], [1.0], [1.9], [0.7], [1.3], [1.4], [2.3], [0.6], [0.1], [-0.1], [0.5], [0.4], [0.3], [2.0], [1.1], [1.9], [0.7], [0.3]]}

Sum of the work: 16.7 kcal/mol. Energy above the relaxed shape: 17.4 kcal/mol